Deprotonation enthalpies (calculated, isolated molecules, 298.15 K, ±2 kJ/mol):

CC(=O)c1ccc2c(Cl)c[nH]c2c1

ion formed: atom; deprotonation enthalpy (kJ/mol)
CC(=O)c1ccc2c(Cl)c[n-]c2c1: N; 1395.9
[CH2-]C(=O)c1ccc2c(Cl)c[nH]c2c1: C; 1511.3

O=C(O)c1ccc(F)s1

O=C([O-])c1ccc(F)s1: O; 1397.3

CSC1CCCC(N)C1

CSC1CCCC([NH-])C1: N; 1630.2

C#CC(C)CCCC

[C-]#CC(C)CCCC: C; 1585.0

N#CC1CCC(=O)C(C=O)C1

N#CC1CCC(=O)[C-](C=O)C1: C; 1372.0
N#CC1C[CH-]C(=O)C(C=O)C1: C; 1447.1
N#C[C-]1CCC(=O)C(C=O)C1: C; 1503.6

CN(C)c1cccc(C(=O)OCS(C)(=O)=O)c1

[CH2-]S(=O)(=O)COC(=O)c1cccc(N(C)C)c1: C; 1506.7
CN(C)c1cccc(C(=O)O[CH-]S(C)(=O)=O)c1: C; 1512.0

CCC1CC(=O)N(C(=O)O)C1

CCC1CC(=O)N(C(=O)[O-])C1: O; 1434.3
CCC1[CH-]C(=O)N(C(=O)O)C1: C; 1457.8

C=CCNC=CC(F)F

C=CC[N-]C=CC(F)F: N; 1477.7